**Computed reaction thermochemistry (isolated molecules, 298.15 K, machine-learned potential, ±0.03 eV)**

reaction: ΔH (eV); Gibbs energy of reaction (eV)
NCCOC(=O)OC(Cl)C(F)F + hydrogen chloride, Cl → NCCOC(=O)OCC(F)F + chlorine, ClCl: 1.108; 1.063
ethanolamine, NCCO + O=C(O)OCF → NCCOC(=O)OCF + water, O: -0.138; -0.093
NCOC(=O)OC(F)Cl + hydrogen chloride, Cl → NCOC(=O)OCF + chlorine, ClCl: 1.223; 1.201